Computed bond dissociation enthalpies (gas phase, 298.15 K, ±0.5 kcal/mol)

CSCNC(=O)CC(C)=O

bond: radicals formed; bond dissociation enthalpy (kcal/mol)
N-H: CSC[N]C(=O)CC(C)=O + [H] (hydrogen atom); 109.1
C-N: CSC[NH] + CC(=O)C[C]=O; 98.9
C-H: [CH2]C(=O)CC(=O)NCSC + [H] (hydrogen atom); 95.9
C-H: [CH2]SCNC(=O)CC(C)=O + [H] (hydrogen atom); 94.1
C-N: [CH2]SC + CC(=O)CC([NH])=O; 90.9
C-H: CS[CH]NC(=O)CC(C)=O + [H] (hydrogen atom); 90.8
C-H: CSCNC(=O)[CH]C(C)=O + [H] (hydrogen atom); 90.8
C-C: CSCNC(=O)C[C]=O + [CH3] (methyl radical); 86.1
C-C: CSCN[C]=O + [CH2]C(C)=O; 82.7
C-C: [CH2]C(=O)NCSC + C[C]=O (acetyl radical); 80.5
C-S: [CH3] (methyl radical) + CC(=O)CC(=O)NC[S]; 74.6
C-S: C[S] + [CH2]NC(=O)CC(C)=O; 66.6

CSCNC(=O)CC(C)C

N-H: CSC[N]C(=O)CC(C)C + [H] (hydrogen atom); 107.5
C-H: [CH2]C(C)CC(=O)NCSC + [H] (hydrogen atom); 101.9
C-H: CSCNC(=O)C[C](C)C + [H] (hydrogen atom); 97.3
C-N: CSC[NH] + CC(C)C[C]=O; 97.1
C-H: CSCNC(=O)[CH]C(C)C + [H] (hydrogen atom); 94.6
C-H: [CH2]SCNC(=O)CC(C)C + [H] (hydrogen atom); 94.1
C-H: CS[CH]NC(=O)CC(C)C + [H] (hydrogen atom); 92.0
C-N: [CH2]SC + CC(C)CC([NH])=O; 89.5
C-C: C[CH]CC(=O)NCSC + [CH3] (methyl radical); 89.3
C-C: CSCN[C]=O + [CH2]C(C)C; 88.7
C-C: [CH2]C(=O)NCSC + C[CH]C (isopropyl radical); 85.1
C-S: [CH3] (methyl radical) + CC(C)CC(=O)NC[S]; 75.3
C-S: C[S] + [CH2]NC(=O)CC(C)C; 67.7